Computed vibrations of C[C@H](N)c1c(CO)c2c(c(B(O)O)c1P(C)C)[C@H]1CCCC[C@@H]21, C17H27BNO3P (gas phase, harmonic)

Vibrational wavenumbers, cm⁻¹: 32, 38, 47, 67, 77, 95, 108, 116, 127, 145, 154, 160, 175, 184, 194, 201, 208, 220, 222, 250, 256, 260, 262, 271, 287, 306, 313, 337, 368, 388, 424, 435, 457, 473, 499, 524, 540, 556, 577, 582, 615, 635, 659, 680, 716, 723, 731, 756, 772, 787, 794, 822, 840, 847, 864, 877, 882, 922, 938, 945, 960, 976, 1000, 1014, 1021, 1028, 1037, 1039, 1061, 1075, 1083, 1091, 1100, 1126, 1132, 1161, 1188, 1196, 1212, 1222, 1240, 1247, 1264, 1279, 1284, 1293, 1305, 1312, 1317, 1333, 1335, 1352, 1361, 1372, 1380, 1388, 1390, 1391, 1406, 1410, 1425, 1443, 1463, 1473, 1477, 1484, 1488, 1490, 1491, 1500, 1500, 1512, 1514, 1519, 1594, 1632, 1647, 2987, 3016, 3020, 3027, 3029, 3031, 3032, 3034, 3038, 3043, 3047, 3065, 3072, 3079, 3093, 3097, 3102, 3107, 3126, 3129, 3146, 3158, 3484, 3577, 3838, 3858, 3882
Zero-point energy: 1117.9 kJ/mol
Entropy at 298.15 K (vibrations below 60 cm^-1 counted as 60): 688.4 J/(mol K)
Rotational constants (GHz): 0.307, 0.233, 0.156